Dissociation curves of butane (CCCC) and cyclopentadiene (C1=CCC=C1), C···C (calculated, gas phase, molecules kept rigid in the shapes that they have in contact, zero with the same shapes far apart, machine-learned potential, ±0.4 kJ/mol)

distance (Å),interaction energy (kJ/mol)
3.31,-6.2
3.51,-11.7
3.71,-13.0
3.91,-12.3
4.11,-10.8
4.41,-8.3
4.71,-6.1
5.21,-3.6
5.71,-2.1
6.71,-0.8
7.71,-0.4
9.71,-0.1